Electron affinities of radicals (calculated, isolated molecules, 298.15 K, machine-learned potential, ±0.03 eV)

radical: anion | electron affinity (eV)
- [CH2]C(=O)NCNS(=O)(=O)c1ccccc1: [CH2-]C(=O)NCNS(=O)(=O)c1ccccc1 | 2.280
- [CH2]C(=O)Nc1cccc(S(=O)(=O)NCO)c1: [CH2-]C(=O)Nc1cccc(S(=O)(=O)NCO)c1 | 2.305
- [CH2]C(=O)Nc1cccc(S(=O)(=O)NCBr)c1: [CH2-]C(=O)Nc1cccc(S(=O)(=O)NCBr)c1 | 2.369
- [CH2]C(=O)Nc1cccc(S(=O)(=O)NCN(C)C)c1: [CH2-]C(=O)Nc1cccc(S(=O)(=O)NCN(C)C)c1 | 2.386
- [CH2]C(=O)Nc1cccc(S(=O)(=O)NCC(=O)O)c1: [CH2-]C(=O)Nc1cccc(S(=O)(=O)NCC(=O)O)c1 | 2.435
- [CH2]C(=O)Nc1cccc(S(=O)(=O)NCC2CC2)c1: [CH2-]C(=O)Nc1cccc(S(=O)(=O)NCC2CC2)c1 | 2.482
- [CH2]C(=O)Nc1cccc(S(=O)(=O)NC[N+](=O)[O-])c1: [CH2-]C(=O)Nc1cccc(S(=O)(=O)NC[N+](=O)[O-])c1 | 2.500
- [CH2]C(=O)NCNS(=O)(=O)c1cccc([N+](=O)[O-])c1: [CH2-]C(=O)NCNS(=O)(=O)c1cccc([N+](=O)[O-])c1 | 2.523
- CC(=O)Nc1cccc(S(=O)(=O)N[CH]C(=O)O)c1: CC(=O)Nc1cccc(S(=O)(=O)N[CH-]C(=O)O)c1 | 2.558
- [CH2]C(=O)Nc1cccc(S(=O)(=O)NCCN)c1: [CH2-]C(=O)Nc1cccc(S(=O)(=O)NCCN)c1 | 2.579
- [CH2]C(=O)Nc1cccc(S(=O)(=O)NCS)c1: [CH2-]C(=O)Nc1cccc(S(=O)(=O)NCS)c1 | 2.687
- [CH2]C(=O)OCNS(=O)(=O)c1cccc(C#N)c1: [CH2-]C(=O)OCNS(=O)(=O)c1cccc(C#N)c1 | 2.689
- [CH2]C(=O)Nc1cccc(S(=O)(=O)NCCO)c1: [CH2-]C(=O)Nc1cccc(S(=O)(=O)NCCO)c1 | 2.790
- CC(=O)[N]c1cccc(S(=O)(=O)NCN(C)C)c1: CC(=O)[N-]c1cccc(S(=O)(=O)NCN(C)C)c1 | 3.231
- CC(=O)[N]c1cccc(S(=O)(=O)NCC2CC2)c1: CC(=O)[N-]c1cccc(S(=O)(=O)NCC2CC2)c1 | 3.257
- CC(=O)Nc1cccc(S(=O)(=O)NC[S])c1: CC(=O)Nc1cccc(S(=O)(=O)NC[S-])c1 | 3.257
- CC(=O)Nc1cccc(S(=O)(=O)[N]CC2CC2)c1: CC(=O)Nc1cccc(S(=O)(=O)[N-]CC2CC2)c1 | 3.270
- CC(=O)[N]c1cccc(S(=O)(=O)NCS)c1: CC(=O)[N-]c1cccc(S(=O)(=O)NCS)c1 | 3.298
- CC(=O)Nc1cccc(S(=O)(=O)[N]CCN)c1: CC(=O)Nc1cccc(S(=O)(=O)[N-]CCN)c1 | 3.304
- CC(=O)Nc1cccc(S(=O)(=O)[N]CN(C)C)c1: CC(=O)Nc1cccc(S(=O)(=O)[N-]CN(C)C)c1 | 3.323
- CC(=O)[N]c1cccc(S(=O)(=O)NCCN)c1: CC(=O)[N-]c1cccc(S(=O)(=O)NCCN)c1 | 3.331
- CC(=O)[N]c1cccc(S(=O)(=O)NCBr)c1: CC(=O)[N-]c1cccc(S(=O)(=O)NCBr)c1 | 3.393
- CC(=O)[N]c1cccc(S(=O)(=O)NC[N+](=O)[O-])c1: CC(=O)[N-]c1cccc(S(=O)(=O)NC[N+](=O)[O-])c1 | 3.402
- CC(=O)[N]c1cccc(S(=O)(=O)NCCO)c1: CC(=O)[N-]c1cccc(S(=O)(=O)NCCO)c1 | 3.443
- CC(=O)Nc1cccc(S(=O)(=O)[N]CCO)c1: CC(=O)Nc1cccc(S(=O)(=O)[N-]CCO)c1 | 3.484
- CC(=O)[N]CNS(=O)(=O)c1ccccc1: CC(=O)[N-]CNS(=O)(=O)c1ccccc1 | 3.517
- CC(=O)Nc1cccc(S(=O)(=O)[N]CS)c1: CC(=O)Nc1cccc(S(=O)(=O)[N-]CS)c1 | 3.581
- CC(=O)[N]c1cccc(S(=O)(=O)NCO)c1: CC(=O)[N-]c1cccc(S(=O)(=O)NCO)c1 | 3.586
- CC(=O)NC[N]S(=O)(=O)c1ccccc1: CC(=O)NC[N-]S(=O)(=O)c1ccccc1 | 3.597
- CC(=O)Nc1cccc(S(=O)(=O)[N]CO)c1: CC(=O)Nc1cccc(S(=O)(=O)[N-]CO)c1 | 3.611
- CC(=O)[N]CNS(=O)(=O)c1cccc([N+](=O)[O-])c1: CC(=O)[N-]CNS(=O)(=O)c1cccc([N+](=O)[O-])c1 | 3.798
- CC(=O)Nc1cccc(S(=O)(=O)[N]C[N+](=O)[O-])c1: CC(=O)Nc1cccc(S(=O)(=O)[N-]C[N+](=O)[O-])c1 | 3.998
- CC(=O)NC[N]S(=O)(=O)c1cccc([N+](=O)[O-])c1: CC(=O)NC[N-]S(=O)(=O)c1cccc([N+](=O)[O-])c1 | 4.024
- CC(=O)OC[N]S(=O)(=O)c1cccc(C#N)c1: CC(=O)OC[N-]S(=O)(=O)c1cccc(C#N)c1 | 4.024
- CC(=O)Nc1cccc(S(=O)(=O)[N]CC(=O)O)c1: CC(=O)Nc1cccc(S(=O)(=O)[N-]CC(=O)O)c1 | 4.051
- CC(=O)Nc1cccc(S(=O)(=O)NCC([O])=O)c1: CC(=O)Nc1cccc(S(=O)(=O)NCC(=O)[O-])c1 | 4.628